Computed reaction enthalpies from bond strengths (gas phase, 298.15 K, bond dissociation enthalpies in kJ/mol, ±2 kJ/mol):

N#Cc1cccc(OCCN)c1 + Cl -> N#Cc1cccc(OCC(N)Cl)c1 + [H][H]: ΔH 45.2 kJ/mol
  broken: C-H in N#Cc1cccc(OCCN)c1 385.0, Cl-H in Cl 431.1
  formed: C-Cl in N#Cc1cccc(OCC(N)Cl)c1 335.5, H-H in [H][H] 435.4